# Reaction enthalpies from bond strengths, computed (isolated molecules, 298.15 K, bond dissociation enthalpies in kJ/mol, from a machine-learned potential, ±2 kJ/mol)

C#CCNC(=O)CCl + ClCl -> C#CCNC(=O)C(Cl)Cl + Cl: ΔH -96.8 kJ/mol
  broken: C-H in C#CCNC(=O)CCl 390.0, Cl-Cl in ClCl 242.0
  formed: C-Cl in C#CCNC(=O)C(Cl)Cl 297.7, H-Cl in Cl 431.1

C#CCNC(=O)CF + CCl -> CF + C#CCNC(=O)CCl: ΔH 6.7 kJ/mol
  broken: F-C in C#CCNC(=O)CF 453.3, C-Cl in CCl 349.7
  formed: F-C in CF 461.5, C-Cl in C#CCNC(=O)CCl 334.8

C#CCNC(=O)COC(C)=O + S -> C#CCNC(=O)CS + CC(=O)O: ΔH -23.4 kJ/mol
  broken: C-O in C#CCNC(=O)COC(C)=O 352.3, S-H in S 380.5
  formed: C-S in C#CCNC(=O)CS 298.9, O-H in CC(=O)O 457.3

C#CCNC(=O)Cc1ccc(C#N)cc1 + OO -> N#Cc1ccc(CC(=O)O)cc1 + C#CCNO: ΔH -102.3 kJ/mol
  broken: C-N in C#CCNC(=O)Cc1ccc(C#N)cc1 409.1, O-O in OO 209.5
  formed: C-O in N#Cc1ccc(CC(=O)O)cc1 456.0, N-O in C#CCNO 264.9

C=C(C)CC(=O)NCCCl + O -> C=C(C)CC(=O)O + NCCCl: ΔH 34.4 kJ/mol
  broken: C-N in C=C(C)CC(=O)NCCCl 414.6, O-H in O 496.4
  formed: C-O in C=C(C)CC(=O)O 455.2, N-H in NCCCl 421.4

C=CCC(=O)NCC + Cl -> C=CCCl + CCNC=O: ΔH 50.2 kJ/mol
  broken: C-C in C=CCC(=O)NCC 303.4, Cl-H in Cl 431.1
  formed: C-Cl in C=CCCl 290.4, C-H in CCNC=O 393.9